**Geometry and vibrations (calculated, gas phase, Å, at the energy minimum)**

CN([C@H]1CCCSCC1)[C@H]1CCC[C@H]2CCCC[C@H]2C1, C18H33NS:

Harmonic vibrations (cm^-1): 18, 40, 55, 69, 89, 98, 156, 168, 176, 195, 208, 218, 253, 265, 276, 285, 301, 309, 330, 351, 372, 378, 395, 429, 446, 467, 478, 499, 509, 532, 572, 610, 634, 645, 710, 754, 762, 807, 811, 846, 854, 860, 868, 882, 892, 902, 923, 934, 947, 963, 971, 981, 988, 1003, 1023, 1049, 1058, 1079, 1081, 1084, 1087, 1088, 1105, 1116, 1128, 1132, 1135, 1150, 1154, 1165, 1170, 1208, 1214, 1225, 1230, 1240, 1242, 1250, 1270, 1280, 1291, 1293, 1309, 1315, 1322, 1328, 1337, 1338, 1347, 1356, 1366, 1368, 1373, 1374, 1380, 1386, 1386, 1389, 1390, 1394, 1407, 1418, 1422, 1438, 1459, 1468, 1482, 1485, 1487, 1490, 1490, 1492, 1496, 1497, 1499, 1502, 1507, 1511, 1522, 1524, 2952, 2986, 3000, 3006, 3009, 3011, 3014, 3016, 3017, 3019, 3021, 3024, 3029, 3032, 3043, 3048, 3056, 3058, 3060, 3062, 3064, 3066, 3068, 3072, 3072, 3074, 3077, 3089, 3097, 3102, 3104, 3111, 3121
Zero-point energy: 308.3 kcal/mol
Entropy at 298.15 K (vibrations below 60 cm^-1 counted as 60): 596.0 J/(mol K)
Rotational constants (GHz): 0.590, 0.152, 0.147

53
CN([C@H]1CCCSCC1)[C@H]1CCC[C@H]2CCCC[C@H]2C1
H 1.87 1.53 2.20
H -2.78 0.31 -4.94
H -2.21 -2.55 0.30
C -2.95 2.51 -1.62
H 3.94 -0.96 0.62
C -0.14 -0.98 -0.18
H -3.42 -1.61 -0.58
C -2.56 1.28 -0.81
H 2.56 1.51 4.57
H 0.34 -1.01 2.84
H 2.36 -2.35 -0.72
H 0.69 -1.29 -2.13
N -1.44 -0.99 -0.85
H -1.96 -1.06 -3.29
H -0.66 1.36 -3.99
C -1.63 1.85 -4.05
H 1.05 0.29 -1.45
S -1.69 3.14 -2.75
C 2.13 -1.25 1.74
H 2.49 -2.10 3.68
H 4.06 0.40 2.93
H 1.72 -0.01 4.83
H -2.71 -0.96 0.90
H 0.33 0.97 0.58
H -0.88 0.66 -1.94
C 0.92 -0.39 2.15
H -3.70 1.33 -3.88
H -3.53 -0.67 -2.62
C -1.82 0.20 -1.61
C -2.55 -0.24 -2.88
H 3.06 -1.00 -1.59
C -0.01 0.01 0.99
H 2.85 0.40 0.51
H -0.99 0.20 1.42
H -0.04 -2.00 0.22
C 2.89 -0.70 0.53
H -3.47 0.86 -0.37
C 3.48 -0.21 3.63
C 1.35 0.87 2.90
H 0.45 1.41 3.22
H -1.68 2.39 -5.00
H 1.75 -2.23 1.44
C 0.98 -0.77 -1.21
H -1.92 1.59 0.02
C -2.49 -1.54 -0.01
C 2.26 0.58 4.09
C 2.36 -1.26 -0.79
H -3.87 2.34 -2.17
H 3.90 -2.09 2.63
H -3.14 3.35 -0.95
H 4.14 -0.43 4.47
C -2.74 0.82 -3.98
C 3.04 -1.50 2.95

CN([C@H]1CCCSCC1)[C@H]1CCC[C@@H]2CCCC[C@@H]2C1, C18H33NS:

Harmonic vibrations (cm^-1): 24, 39, 53, 73, 84, 104, 133, 172, 177, 207, 225, 241, 250, 266, 276, 288, 317, 324, 344, 361, 391, 412, 424, 445, 462, 474, 483, 485, 518, 566, 599, 620, 640, 675, 706, 770, 779, 788, 821, 829, 845, 847, 860, 873, 882, 903, 910, 919, 944, 962, 976, 992, 998, 1001, 1013, 1030, 1032, 1053, 1056, 1070, 1094, 1100, 1109, 1111, 1118, 1142, 1144, 1150, 1156, 1180, 1185, 1191, 1206, 1212, 1236, 1239, 1247, 1256, 1269, 1280, 1281, 1288, 1302, 1309, 1313, 1329, 1339, 1346, 1357, 1362, 1365, 1368, 1376, 1379, 1383, 1388, 1389, 1390, 1395, 1396, 1407, 1413, 1418, 1420, 1460, 1461, 1478, 1488, 1488, 1491, 1493, 1496, 1496, 1502, 1505, 1506, 1507, 1512, 1512, 1527, 2906, 2938, 2982, 3011, 3014, 3015, 3021, 3024, 3029, 3029, 3032, 3037, 3040, 3043, 3047, 3047, 3052, 3056, 3060, 3064, 3070, 3070, 3072, 3076, 3082, 3083, 3084, 3088, 3098, 3100, 3101, 3108, 3145
Zero-point energy: 308.6 kcal/mol
Entropy at 298.15 K (vibrations below 60 cm^-1 counted as 60): 591.0 J/(mol K)
Rotational constants (GHz): 0.667, 0.149, 0.144

53
CN([C@H]1CCCSCC1)[C@H]1CCC[C@@H]2CCCC[C@@H]2C1
C -1.20 -1.16 -1.12
H 0.25 -3.47 5.16
H 2.10 3.39 -3.72
H 1.61 4.51 -1.53
C 1.14 3.25 -3.21
H -2.04 -0.08 2.49
C 0.58 1.86 -3.52
C 0.44 0.77 -0.61
H -1.40 0.27 -4.27
N -0.52 -0.73 1.20
C -1.57 0.22 1.56
H -2.34 0.24 0.80
H 2.21 -1.16 0.88
H -0.56 -0.21 3.97
C -0.88 -0.99 -2.61
H 0.53 -3.21 1.23
H 2.08 2.83 -1.32
C -0.11 -0.62 -0.20
H 0.11 3.36 0.09
H -0.64 -4.44 3.99
H -1.32 -2.22 -0.87
C -0.53 1.78 -1.24
H 2.54 -1.36 2.58
H 0.19 -1.08 -2.78
H -1.18 1.25 1.69
H 1.28 0.61 -1.30
C -0.77 -2.33 3.64
H -0.77 3.92 -1.32
C -0.02 3.21 -0.98
C 0.05 -1.03 3.59
H 2.25 -3.50 1.11
H -2.48 0.39 -2.90
H 0.38 1.77 -4.59
C 1.29 3.48 -1.71
H 0.91 -1.10 4.26
H -1.61 -2.21 4.32
H 0.94 0.38 2.27
H -1.50 1.68 -0.76
C -1.42 0.32 -3.18
H 0.45 4.00 -3.62
H -1.35 -1.81 -3.16
C 0.57 -0.66 2.19
H 1.32 1.10 -3.28
H 0.89 1.22 0.28
C 1.49 -3.01 1.71
H -1.19 -2.51 2.65
H -2.16 -0.69 -0.92
H 0.72 -1.32 -0.32
C 1.77 -1.52 1.82
H -1.40 2.43 -3.06
C -0.73 1.61 -2.76
C -0.01 -3.56 4.10
S 1.59 -3.89 3.29

CN([C@H]1CCCSCC1)[C@@H]1CCC[C@H]2CCCC[C@H]2C1, C18H33NS:

Harmonic vibrations (cm^-1): 27, 33, 50, 70, 110, 142, 155, 165, 181, 191, 199, 241, 266, 278, 284, 303, 309, 311, 331, 342, 368, 407, 420, 437, 453, 464, 497, 505, 538, 568, 596, 604, 661, 688, 718, 729, 765, 772, 797, 820, 840, 855, 859, 860, 888, 899, 909, 927, 946, 965, 967, 975, 996, 1005, 1017, 1044, 1051, 1059, 1063, 1077, 1093, 1102, 1106, 1114, 1132, 1138, 1147, 1151, 1158, 1176, 1187, 1201, 1203, 1217, 1235, 1250, 1253, 1270, 1276, 1282, 1285, 1291, 1301, 1304, 1321, 1324, 1334, 1347, 1351, 1364, 1369, 1370, 1374, 1381, 1384, 1386, 1388, 1394, 1398, 1404, 1408, 1415, 1423, 1425, 1458, 1475, 1478, 1484, 1484, 1489, 1491, 1494, 1495, 1496, 1500, 1504, 1508, 1510, 1517, 1532, 2888, 2954, 2976, 2994, 3015, 3016, 3017, 3020, 3020, 3025, 3026, 3027, 3031, 3040, 3049, 3057, 3059, 3060, 3062, 3063, 3064, 3069, 3072, 3072, 3080, 3081, 3082, 3093, 3096, 3109, 3110, 3118, 3134
Zero-point energy: 308.7 kcal/mol
Entropy at 298.15 K (vibrations below 60 cm^-1 counted as 60): 587.4 J/(mol K)
Rotational constants (GHz): 0.647, 0.153, 0.138

53
CN([C@H]1CCCSCC1)[C@@H]1CCC[C@H]2CCCC[C@H]2C1
H 3.45 -3.47 -0.98
N -0.42 1.75 0.01
H 1.01 -4.37 -0.78
H 1.49 2.60 0.15
C 3.02 -1.01 1.40
C 3.36 -3.11 0.05
C -2.84 3.59 0.18
C 0.49 -2.54 0.22
C -4.82 1.80 -0.65
H -0.63 -0.18 0.68
C 1.00 -3.98 0.24
H -1.49 3.75 -1.45
C -2.21 3.02 -1.08
H 4.08 -1.09 1.66
H 4.36 -3.15 0.49
H -2.64 0.58 0.56
C 1.44 -1.64 -0.56
H 3.05 0.88 2.38
H -4.41 -0.29 -0.99
H 1.54 -2.09 -1.56
H 0.73 -0.05 2.40
H -2.10 3.61 0.99
H 2.98 1.01 0.64
H -0.51 -2.51 -0.24
C 1.08 0.64 1.63
H -5.00 2.54 -1.43
C 0.58 2.71 -0.44
H 2.40 -3.77 1.87
C -3.91 0.66 -1.17
H 3.50 -1.10 -0.66
H 0.85 2.59 -1.50
C 2.86 -1.66 0.03
H 2.48 -1.58 2.16
H -1.16 1.41 -1.95
H 0.15 -0.30 -1.61
C -1.54 1.66 -0.94
C 2.58 0.45 1.50
C 2.42 -4.05 0.81
H -5.79 1.41 -0.38
H -2.96 2.95 -1.87
H 1.70 0.40 -1.19
C 0.89 -0.23 -0.81
C -2.52 0.56 -0.52
H -3.80 0.75 -2.25
C 0.20 0.46 0.38
H -2.11 -0.41 -0.79
H 0.38 -2.18 1.24
H -3.16 4.62 -0.00
H 0.33 -4.62 0.82
H 2.80 -5.07 0.76
S -4.26 2.66 0.84
H 0.23 3.73 -0.30
H 0.87 1.64 2.03

CN([C@H]1CCCSCC1)[C@@H]1CCC[C@H]2CCCC[C@@H]2C1, C18H33NS:

Harmonic vibrations (cm^-1): 33, 44, 57, 76, 118, 132, 153, 159, 192, 204, 207, 244, 257, 260, 282, 288, 299, 308, 327, 335, 353, 372, 382, 414, 454, 480, 490, 495, 501, 524, 559, 586, 620, 678, 702, 744, 751, 778, 818, 838, 841, 860, 876, 882, 885, 906, 917, 938, 962, 971, 976, 984, 988, 1029, 1034, 1040, 1059, 1071, 1076, 1082, 1090, 1098, 1115, 1121, 1124, 1131, 1144, 1151, 1159, 1168, 1178, 1191, 1214, 1222, 1228, 1235, 1250, 1260, 1265, 1284, 1294, 1297, 1302, 1309, 1311, 1319, 1323, 1341, 1349, 1359, 1368, 1368, 1373, 1378, 1381, 1383, 1388, 1389, 1393, 1397, 1401, 1407, 1410, 1430, 1460, 1461, 1472, 1481, 1482, 1485, 1489, 1490, 1492, 1494, 1496, 1500, 1504, 1506, 1508, 1524, 2957, 2967, 2982, 3000, 3002, 3006, 3007, 3015, 3020, 3020, 3026, 3027, 3029, 3030, 3040, 3041, 3045, 3050, 3058, 3061, 3062, 3062, 3068, 3072, 3072, 3074, 3076, 3077, 3091, 3094, 3098, 3103, 3110
Zero-point energy: 308.0 kcal/mol
Entropy at 298.15 K (vibrations below 60 cm^-1 counted as 60): 590.5 J/(mol K)
Rotational constants (GHz): 0.527, 0.159, 0.155

53
CN([C@H]1CCCSCC1)[C@@H]1CCC[C@H]2CCCC[C@@H]2C1
H 2.41 4.67 0.33
H 0.27 -1.61 -4.62
H 1.11 0.12 2.80
C 0.46 -2.91 -2.91
C -1.13 -0.18 -0.60
H -0.69 -2.54 1.18
H 0.92 -0.95 -2.18
C 0.41 4.01 0.80
H -1.60 -2.24 -1.09
C -1.80 0.67 2.96
H -1.86 1.65 3.42
H -0.19 3.43 2.77
C 2.46 1.71 2.47
H -2.80 -0.78 -2.63
H 0.20 5.04 1.08
H -2.21 -3.01 -3.55
C -1.05 -1.40 -1.54
H 1.47 -0.55 0.48
H 2.18 2.95 0.12
N -1.20 0.79 1.64
C -1.76 -1.03 -2.85
H 2.86 1.27 1.54
C -1.69 -2.12 -3.91
H 3.12 1.39 3.28
C 0.39 -1.85 -1.81
C -0.35 3.09 1.75
C 1.15 -2.39 -0.60
H -1.42 3.18 1.54
H -0.02 -3.82 -2.54
C 1.92 3.79 0.75
H -1.29 -0.12 -3.24
H -2.20 -1.80 -4.82
C 1.14 -1.57 0.68
H 1.50 -3.16 -3.11
H -2.00 0.41 -0.85
C 0.02 1.60 1.64
H -1.26 0.00 3.64
H 0.76 -3.38 -0.37
C -0.23 -1.57 1.36
H 1.87 -2.00 1.37
H -0.18 -3.28 -4.94
H 0.02 3.88 -0.22
H -0.13 -1.49 2.45
S 2.70 3.50 2.36
H 2.19 -2.54 -0.91
C 1.05 1.21 2.72
C -1.21 -0.48 0.89
H 0.71 1.59 3.69
H -2.22 -0.87 1.07
H -2.82 0.28 2.85
H 0.49 1.44 0.66
C -0.24 -2.48 -4.20
H -0.26 0.45 -0.82